Enthalpies of isomers (computed, isolated molecules, 298.15 K, from a machine-learned potential, ±0.012 eV):

C14H14BNO4S:

isomer: enthalpy above the lowest of these (eV)
- NS(=O)(=O)c1ccc(/C=C/c2ccccc2)c(B(O)O)c1: 0.000
- NS(=O)(=O)c1ccc(/C=C\c2ccccc2)c(B(O)O)c1: 0.050

C10H10BBrF3N3O5S:

- C#C[C@@H]([C@H](C)c1nnc(OC(F)(F)F)nc1Br)S(=O)(=O)CB(O)O: 0.000
- C#C[C@@H]([C@@H](C)c1nnc(OC(F)(F)F)nc1Br)S(=O)(=O)CB(O)O: 0.047

C8H15N:

- N[C@@H]1C[C@H]2CCC[C@@H]1C2: 0.000
- CN(C)[C@H]1[C@@H]2CCC[C@@H]21: 1.417
- C=C[C@@H]1CC[C@H]1N(C)C: 1.961

C12H11NO2:

- CC(=O)OC/C=C/c1ccc(C#N)cc1: 0.000
- CC(=O)OC/C=C\c1ccc(C#N)cc1: 0.076

C10H14ClN:

- C=C[C@@H](CCl)C[C@@H](C=C)CC#N: 0.000
- C=C[C@H](CC#N)C[C@@H](C=C)CCl: 0.033

C8H8O2S2:

- O=C(/C=C(\O)c1cccs1)CS: 0.000
- O=C(/C=C(/O)c1cccs1)CS: 0.592